Computed geometry and vibrations of NS(=O)(=O)[C@@H]1CCCCC[C@@H]1NS(=O)(=O)c1nn[nH]n1, C8H16N6O4S2 (isolated molecules, Å, at the energy minimum)

Harmonic vibrations (cm^-1): 33, 56, 76, 80, 100, 113, 129, 153, 166, 181, 196, 220, 247, 265, 282, 289, 327, 345, 352, 374, 400, 401, 446, 457, 485, 512, 519, 536, 588, 615, 630, 649, 660, 721, 731, 741, 763, 776, 815, 863, 872, 911, 921, 967, 982, 997, 1026, 1030, 1053, 1060, 1076, 1109, 1119, 1145, 1148, 1161, 1176, 1193, 1201, 1217, 1231, 1252, 1253, 1280, 1289, 1313, 1327, 1336, 1345, 1375, 1381, 1391, 1396, 1401, 1405, 1418, 1422, 1434, 1481, 1489, 1494, 1495, 1510, 1512, 1516, 1602, 3029, 3034, 3036, 3041, 3049, 3053, 3057, 3067, 3084, 3094, 3102, 3103, 3432, 3536, 3608, 3650
Zero-point energy: 178.7 kcal/mol
Entropy at 298.15 K (vibrations below 60 cm^-1 counted as 60): 576.8 J/(mol K)
Rotational constants (GHz): 0.439, 0.278, 0.200

36
NS(=O)(=O)[C@@H]1CCCCC[C@@H]1NS(=O)(=O)c1nn[nH]n1 C8H16N6O4S2
N 1.5692 -2.0290 -0.5688
S 2.1420 -0.4850 -0.5382
O 1.9864 0.0807 -1.8438
O 3.4167 -0.5166 0.1055
C 1.0224 0.3929 0.5525
C 0.9943 -0.2300 1.9501
C 0.6378 0.8055 3.0215
C -0.8588 1.0296 3.2584
C -1.7582 0.9317 2.0250
C -1.2253 1.5818 0.7494
C -0.3315 0.6719 -0.1030
N -1.0272 -0.5936 -0.3954
S -1.9060 -0.7535 -1.7370
O -2.4865 -2.0479 -1.7018
O -2.6575 0.4366 -1.9190
C -0.7152 -0.7838 -3.0459
N 0.1192 -1.8297 -3.2498
N 0.8949 -1.4811 -4.2421
N 0.5059 -0.2713 -4.5837
N -0.4909 0.2231 -3.8744
H 2.2571 -2.6703 -0.1997
H 1.2375 -2.2905 -1.4953
H 1.5379 1.3559 0.6193
H 0.3040 -1.0758 1.9807
H 1.9894 -0.6226 2.1568
H 1.0938 0.5050 3.9652
H 1.1162 1.7496 2.7504
H -0.9839 2.0102 3.7219
H -1.2161 0.3023 3.9899
H -1.9774 -0.1140 1.8052
H -2.7190 1.3835 2.2720
H -2.0630 1.8599 0.1110
H -0.6759 2.5007 0.9725
H -0.1311 1.1813 -1.0483
H -0.5547 -1.4511 -0.1371
H 0.9537 0.2434 -5.3239